**Computed reaction enthalpies from bond strengths (isolated molecules, 298.15 K, bond dissociation enthalpies in kJ/mol, machine-learned potential, ±2 kJ/mol)**

COc1cc(Br)on1 + Cl -> COc1noc(Br)c1Cl + [H][H]; broken C-H in COc1cc(Br)on1 515.6, Cl-H in Cl 431.1; formed C-Cl in COc1noc(Br)c1Cl 425.4, H-H in [H][H] 435.4; ΔH 946.7 - 860.8 = 85.9 kJ/mol

CC(C)COC(=O)CN(C)C + Cl -> CC(CCl)COC(=O)CN(C)C + [H][H]; broken C-H in CC(C)COC(=O)CN(C)C 426.4, Cl-H in Cl 431.1; formed C-Cl in CC(CCl)COC(=O)CN(C)C 356.1, H-H in [H][H] 435.4; ΔH 857.5 - 791.5 = 66.0 kJ/mol